# Conformers of N[C@@H]1CCC[C@@H](C(=O)CC(=O)O)[C@H]1NC(=O)c1ccoc1 (computed, gas phase, atoms numbered as in the SMILES, hydrogens last, machine-learned potential, ±0.4 kJ/mol)

conformer	shape	ΔE (kJ/mol)
1	H22-N1-C2-C3 52°; C5-C6-C7-O8 57°; C6-C7-C9-C10 -175°; C7-C9-C10-O11 -99°; C9-C10-O12-H34 -177°; N1 on C2 equatorial; C7 on C6 axial; N14 on C13 equatorial	0.0
2	H22-N1-C2-C3 -65°; C5-C6-C7-O8 57°; C6-C7-C9-C10 -177°; C7-C9-C10-O11 93°; C9-C10-O12-H34 176°; N1 on C2 equatorial; C7 on C6 axial; N14 on C13 equatorial	0.5
3	H22-N1-C2-C3 -50°; C5-C6-C7-O8 129°; C6-C7-C9-C10 94°; C7-C9-C10-O11 -115°; C9-C10-O12-H34 180°; N1 on C2 equatorial; C7 on C6 axial; N14 on C13 equatorial; hydrogen bond N14-H···O8 2.22 Å	9.1
4	H22-N1-C2-C3 53°; C5-C6-C7-O8 45°; C6-C7-C9-C10 -96°; C7-C9-C10-O11 134°; C9-C10-O12-H34 -179°; N1 on C2 equatorial; C7 on C6 axial; N14 on C13 equatorial	10.9
5	H22-N1-C2-C3 63°; C5-C6-C7-O8 -113°; C6-C7-C9-C10 125°; C7-C9-C10-O11 -57°; C9-C10-O12-H34 -180°; N1 on C2 equatorial; C7 on C6 axial; N14 on C13 equatorial; hydrogen bond N14-H···O11 2.06 Å	16.9